Bond lengths and angles (calculated, isolated molecules, atoms numbered as in the SMILES, hydrogens last)

**COC(=O)[C@@H]1CN[C@@H]2O[C@H](NC(=O)[C@H]3CCCOC3)[C@@]21Cl**

bond	length (Å)
C1-O2	1.432
O2-C3	1.333
C3=O4	1.206
C3-C5	1.509
C5-C6	1.529
C6-N7	1.462
N7-C8	1.414
C8-O9	1.470
O9-C10	1.430
C10-N11	1.429
N11-C12	1.370
C12=O13	1.216
C12-C14	1.519
C14-C15	1.523
C15-C16	1.524
C16-C17	1.518
C17-O18	1.419
O18-C19	1.411
C10-C20	1.550
C20-Cl21	1.760
C20-C5	1.530
C20-C8	1.536
C19-C14	1.532

angle	value (degrees)
C1-O2-C3	115.7
O2-C3-O4	124.7
O2-C3-C5	110.5
O4-C3-C5	124.8
C3-C5-C6	114.2
C3-C5-C20	115.5
C6-C5-C20	103.7
C5-C6-N7	101.6
C6-N7-C8	107.9
N7-C8-O9	116.2
N7-C8-C20	106.2
O9-C8-C20	90.0
C8-O9-C10	92.8
O9-C10-N11	109.1

**C=C[C@@H](CC#N)N/C=C/B(O)O**

bond	length (Å)
C1=C2	1.330
C2-C3	1.499
C3-C4	1.546
C4-C5	1.461
C5#N6	1.156
C3-N7	1.444
N7-C8	1.364
C8=C9	1.353
C9-B10	1.537
B10-O11	1.369
B10-O12	1.374

angle	value (degrees)
C1-C2-C3	123.5
C2-C3-C4	111.4
C2-C3-N7	110.0
C4-C3-N7	111.2
C3-C4-C5	110.7
C4-C5-N6	177.0
C3-N7-C8	122.8
N7-C8-C9	127.7
C8-C9-B10	119.7
C9-B10-O11	119.5
C9-B10-O12	123.7
O11-B10-O12	116.8

**C=C[C@@H](CC#N)N/C=C\B(O)O**

bond	length (Å)
C1=C2	1.331
C2-C3	1.505
C3-C4	1.546
C4-C5	1.461
C5#N6	1.156
C3-N7	1.433
N7-C8	1.362
C8=C9	1.355
C9-B10	1.531
B10-O11	1.372
B10-O12	1.380

angle	value (degrees)
C1-C2-C3	125.0
C2-C3-C4	108.8
C2-C3-N7	112.3
C4-C3-N7	112.2
C3-C4-C5	111.4
C4-C5-N6	177.9
C3-N7-C8	123.5
N7-C8-C9	125.9
C8-C9-B10	124.4
C9-B10-O11	124.6
C9-B10-O12	119.7
O11-B10-O12	115.7

**C[C@@H](CC=O)[C@@H](N)CC(=O)c1nnco1**

bond	length (Å)
C1-C2	1.525
C2-C3	1.522
C3-C4	1.505
C4=O5	1.207
C2-C6	1.537
C6-N7	1.460
C6-C8	1.532
C8-C9	1.505
C9=O10	1.208
C9-C11	1.487
C11:N12	1.294
N12:N13	1.396
N13:C14	1.289
C14:O15	1.347
O15:C11	1.351

angle	value (degrees)
C1-C2-C3	110.9
C1-C2-C6	111.8
C3-C2-C6	112.7
C2-C3-C4	114.2
C3-C4-O5	124.7
C2-C6-N7	115.3
C2-C6-C8	112.9
N7-C6-C8	107.8
C6-C8-C9	109.0
C8-C9-O10	123.8
C8-C9-C11	116.1
O10-C9-C11	120.1
C9-C11-N12	127.4
C9-C11-O15	119.6

**C[C@@H](CC=O)[C@H](N)CC(=O)c1nnco1**

bond	length (Å)
C1-C2	1.527
C2-C3	1.523
C3-C4	1.504
C4=O5	1.207
C2-C6	1.537
C6-N7	1.462
C6-C8	1.533
C8-C9	1.505
C9=O10	1.209
C9-C11	1.486
C11:N12	1.293
N12:N13	1.396
N13:C14	1.289
C14:O15	1.347
O15:C11	1.351

angle	value (degrees)
C1-C2-C3	109.7
C1-C2-C6	112.1
C3-C2-C6	110.5
C2-C3-C4	114.8
C3-C4-O5	124.8
C2-C6-N7	115.3
C2-C6-C8	111.6
N7-C6-C8	106.8
C6-C8-C9	108.7
C8-C9-O10	123.4
C8-C9-C11	116.5
O10-C9-C11	120.0
C9-C11-N12	127.5
C9-C11-O15	119.5